Enthalpies of homolysis, calculated (isolated molecules, 298.15 K, some bonds left out, ±0.02 eV)

**O=[N+]([O-])C1CCCCO1**

| bond | radicals formed | enthalpy of homolysis (eV) |
| --- | --- | --- |
| C-H | O=[N+]([O-])C1CC[CH]CO1 + [H] (hydrogen atom) | 4.352 |
| C-H | O=[N+]([O-])C1C[CH]CCO1 + [H] (hydrogen atom) | 4.328 |
| C-H | O=[N+]([O-])C1CCC[CH]O1 + [H] (hydrogen atom) | 4.236 |
| C-N | O=[N+][O-] + [CH]1CCCCO1 | 2.611 |

**OC1CCCC(F)O1**

| bond | radicals formed | enthalpy of homolysis (eV) |
| --- | --- | --- |
| C-F | OC1CCC[CH]O1 + [F] (fluorine atom) | 5.115 |
| O-H | [O]C1CCCC(F)O1 + [H] (hydrogen atom) | 4.584 |
| C-H | OC1[CH]CCC(F)O1 + [H] (hydrogen atom) | 4.390 |
| C-O | [OH] (hydroxyl radical) + FC1CCC[CH]O1 | 4.337 |
| C-H | OC1C[CH]CC(F)O1 + [H] (hydrogen atom) | 4.319 |
| C-H | OC1CCC[C](F)O1 + [H] (hydrogen atom) | 4.280 |
| C-H | O[C]1CCCC(F)O1 + [H] (hydrogen atom) | 4.124 |

**OC1CCCC(S)O1**

| bond | radicals formed | enthalpy of homolysis (eV) |
| --- | --- | --- |
| O-H | [O]C1CCCC(S)O1 + [H] (hydrogen atom) | 4.583 |
| C-H | OC1[CH]CCC(S)O1 + [H] (hydrogen atom) | 4.393 |
| C-O | [OH] (hydroxyl radical) + SC1CCC[CH]O1 | 4.331 |
| C-H | OC1C[CH]CC(S)O1 + [H] (hydrogen atom) | 4.322 |
| C-H | OC1CC[CH]C(S)O1 + [H] (hydrogen atom) | 4.316 |
| C-H | O[C]1CCCC(S)O1 + [H] (hydrogen atom) | 4.106 |
| C-H | OC1CCC[C](S)O1 + [H] (hydrogen atom) | 4.036 |
| S-H | OC1CCCC([S])O1 + [H] (hydrogen atom) | 3.806 |
| C-S | OC1CCC[CH]O1 + [SH] (sulfanyl radical) | 3.154 |